Calculated molecules in contact (gas phase, best geometry found, against the relaxed molecules far apart, machine-learned potential, ±0.004 eV)

pair: interaction energy (eV)
COCC(=O)O with ethane (CC): -0.054